# Bond dissociation enthalpy by substituent (calculated, isolated molecules, 298.15 K, ±0.5 kcal/mol)

substituent      molecule                      product                                bond dissociation enthalpy (kcal/mol)
vinyl            C=CCC(O)CS(C)(=O)=O           C=C[CH]C(O)CS(C)(=O)=O + [H]           86.9
ethynyl          C#CCC(O)CS(C)(=O)=O           C#C[CH]C(O)CS(C)(=O)=O + [H]           91.0
phenyl           CS(=O)(=O)CC(O)Cc1ccccc1      CS(=O)(=O)CC(O)[CH]c1ccccc1 + [H]      92.4
formyl           CS(=O)(=O)CC(O)CC=O           CS(=O)(=O)CC(O)[CH]C=O + [H]           92.5
amino            CS(=O)(=O)CC(O)CN             CS(=O)(=O)CC(O)[CH]N + [H]             93.1
acetyl           CC(=O)CC(O)CS(C)(=O)=O        CC(=O)[CH]C(O)CS(C)(=O)=O + [H]        93.7
dimethylamino    CN(C)CC(O)CS(C)(=O)=O         CN(C)[CH]C(O)CS(C)(=O)=O + [H]         94.3
mercapto         CS(=O)(=O)CC(O)CS             CS(=O)(=O)CC(O)[CH]S + [H]             94.7
cyano            CS(=O)(=O)CC(O)CC#N           CS(=O)(=O)CC(O)[CH]C#N + [H]           95.2
hydroxy          CS(=O)(=O)CC(O)CO             CS(=O)(=O)CC(O)[CH]O + [H]             95.4
methylthio       CSCC(O)CS(C)(=O)=O            CS[CH]C(O)CS(C)(=O)=O + [H]            95.6
methoxycarbonyl  COC(=O)CC(O)CS(C)(=O)=O       COC(=O)[CH]C(O)CS(C)(=O)=O + [H]       95.9
carboxy          CS(=O)(=O)CC(O)CC(=O)O        CS(=O)(=O)CC(O)[CH]C(=O)O + [H]        96.0
acetamido        CC(=O)NCC(O)CS(C)(=O)=O       CC(=O)N[CH]C(O)CS(C)(=O)=O + [H]       96.2
methoxy          COCC(O)CS(C)(=O)=O            CO[CH]C(O)CS(C)(=O)=O + [H]            96.8
carbamoyl        CS(=O)(=O)CC(O)CC(N)=O        CS(=O)(=O)CC(O)[CH]C(N)=O + [H]        97.1
nitro            CS(=O)(=O)CC(O)C[N+](=O)[O-]  CS(=O)(=O)CC(O)[CH][N+](=O)[O-] + [H]  97.8
cyclopropyl      CS(=O)(=O)CC(O)CC1CC1         CS(=O)(=O)CC(O)[CH]C1CC1 + [H]         98.1
benzyl           CS(=O)(=O)CC(O)CCc1ccccc1     CS(=O)(=O)CC(O)[CH]Cc1ccccc1 + [H]     99.2
chloro           CS(=O)(=O)CC(O)CCl            CS(=O)(=O)CC(O)[CH]Cl + [H]            99.6
ethyl            CCCC(O)CS(C)(=O)=O            CC[CH]C(O)CS(C)(=O)=O + [H]            99.8
tert-butyl       CC(C)(C)CC(O)CS(C)(=O)=O      CC(C)(C)[CH]C(O)CS(C)(=O)=O + [H]      99.8
methyl           CCC(O)CS(C)(=O)=O             C[CH]C(O)CS(C)(=O)=O + [H]             100.4
bromo            CS(=O)(=O)CC(O)CBr            CS(=O)(=O)CC(O)[CH]Br + [H]            100.5
acetoxy          CC(=O)OCC(O)CS(C)(=O)=O       CC(=O)O[CH]C(O)CS(C)(=O)=O + [H]       100.7
isopropyl        CC(C)CC(O)CS(C)(=O)=O         CC(C)[CH]C(O)CS(C)(=O)=O + [H]         100.7
hydroxymethyl    CS(=O)(=O)CC(O)CCO            CS(=O)(=O)CC(O)[CH]CO + [H]            101.0
aminomethyl      CS(=O)(=O)CC(O)CCN            CS(=O)(=O)CC(O)[CH]CN + [H]            101.5
fluoro           CS(=O)(=O)CC(O)CF             CS(=O)(=O)CC(O)[CH]F + [H]             101.5
methylsulfonyl   CS(=O)(=O)CC(O)CS(C)(=O)=O    CS(=O)(=O)[CH]C(O)CS(C)(=O)=O + [H]    101.8
H                CC(O)CS(C)(=O)=O              [CH2]C(O)CS(C)(=O)=O + [H]             103.1
trifluoromethyl  CS(=O)(=O)CC(O)CC(F)(F)F      CS(=O)(=O)CC(O)[CH]C(F)(F)F + [H]      103.3